**Computed conformers (isolated molecules, atoms numbered as in the SMILES, hydrogens last, ±0.1 kcal/mol)**

COC/C=C/C=C/C=C\OC(C)=O

conformer	shape	ΔE (kcal/mol)
1	C1-O2-C3-C4 70°; O2-C3-C4-C5 -121°; C4-C5-C6-C7 -179°; C6-C7-C8-C9 -180°; C8-C9-O10-C11 176°	0.00
2	C1-O2-C3-C4 180°; O2-C3-C4-C5 0°; C4-C5-C6-C7 180°; C6-C7-C8-C9 180°; C8-C9-O10-C11 -180°	0.04
3	C1-O2-C3-C4 176°; O2-C3-C4-C5 126°; C4-C5-C6-C7 180°; C6-C7-C8-C9 -180°; C8-C9-O10-C11 -179°	0.31
4	C1-O2-C3-C4 -81°; O2-C3-C4-C5 -11°; C4-C5-C6-C7 -180°; C6-C7-C8-C9 180°; C8-C9-O10-C11 -175°	1.00

COC/C=C/C=C/C=C/OC(F)(F)F

conformer	shape	ΔE (kcal/mol)
1	C1-O2-C3-C4 70°; O2-C3-C4-C5 -123°; C4-C5-C6-C7 -180°; C6-C7-C8-C9 -180°; C8-C9-O10-C11 179°	0.00
2	C1-O2-C3-C4 178°; O2-C3-C4-C5 126°; C4-C5-C6-C7 180°; C6-C7-C8-C9 180°; C8-C9-O10-C11 180°	0.29
3	C1-O2-C3-C4 -81°; O2-C3-C4-C5 -10°; C4-C5-C6-C7 -180°; C6-C7-C8-C9 180°; C8-C9-O10-C11 180°	0.56
4	C1-O2-C3-C4 -70°; O2-C3-C4-C5 122°; C4-C5-C6-C7 180°; C6-C7-C8-C9 -179°; C8-C9-O10-C11 -1°	1.26
5	C1-O2-C3-C4 74°; O2-C3-C4-C5 117°; C4-C5-C6-C7 -179°; C6-C7-C8-C9 -180°; C8-C9-O10-C11 -178°	1.47

COC/C=C/C=C\C=C\OC(F)(F)F

conformer	shape	ΔE (kcal/mol)
1	C1-O2-C3-C4 71°; O2-C3-C4-C5 -123°; C4-C5-C6-C7 180°; C6-C7-C8-C9 -180°; C8-C9-O10-C11 -178°	0.00
2	C1-O2-C3-C4 81°; O2-C3-C4-C5 10°; C4-C5-C6-C7 -180°; C6-C7-C8-C9 179°; C8-C9-O10-C11 179°	0.41
3	C1-O2-C3-C4 -177°; O2-C3-C4-C5 -126°; C4-C5-C6-C7 179°; C6-C7-C8-C9 179°; C8-C9-O10-C11 -1°	1.46
4	C1-O2-C3-C4 75°; O2-C3-C4-C5 119°; C4-C5-C6-C7 -178°; C6-C7-C8-C9 179°; C8-C9-O10-C11 -177°	1.51
5	C1-O2-C3-C4 82°; O2-C3-C4-C5 9°; C4-C5-C6-C7 180°; C6-C7-C8-C9 179°; C8-C9-O10-C11 0°	1.62

COC/C=C/C=C/C=C/S

conformer	shape	ΔE (kcal/mol)
1	C1-O2-C3-C4 180°; O2-C3-C4-C5 0°; C4-C5-C6-C7 180°; C6-C7-C8-C9 179°; C8-C9-S10-H22 0°	0.00
2	C1-O2-C3-C4 180°; O2-C3-C4-C5 0°; C4-C5-C6-C7 180°; C6-C7-C8-C9 180°; C8-C9-S10-H22 -179°	0.30
3	C1-O2-C3-C4 177°; O2-C3-C4-C5 125°; C4-C5-C6-C7 -180°; C6-C7-C8-C9 179°; C8-C9-S10-H22 -176°	0.54
4	C1-O2-C3-C4 -81°; O2-C3-C4-C5 -11°; C4-C5-C6-C7 -180°; C6-C7-C8-C9 180°; C8-C9-S10-H22 179°	0.85
5	C1-O2-C3-C4 73°; O2-C3-C4-C5 118°; C4-C5-C6-C7 -179°; C6-C7-C8-C9 -179°; C8-C9-S10-H22 1°	1.38

COC/C=C/C=C/C=C\S

conformer	shape	ΔE (kcal/mol)
1	C1-O2-C3-C4 -180°; O2-C3-C4-C5 0°; C4-C5-C6-C7 180°; C6-C7-C8-C9 -180°; C8-C9-S10-H22 -180°	0.00
2	C1-O2-C3-C4 177°; O2-C3-C4-C5 126°; C4-C5-C6-C7 -180°; C6-C7-C8-C9 -180°; C8-C9-S10-H22 -180°	0.22
3	C1-O2-C3-C4 -179°; O2-C3-C4-C5 -1°; C4-C5-C6-C7 179°; C6-C7-C8-C9 178°; C8-C9-S10-H22 -4°	0.44
4	C1-O2-C3-C4 69°; O2-C3-C4-C5 -123°; C4-C5-C6-C7 179°; C6-C7-C8-C9 178°; C8-C9-S10-H22 -6°	0.45
5	C1-O2-C3-C4 81°; O2-C3-C4-C5 10°; C4-C5-C6-C7 180°; C6-C7-C8-C9 180°; C8-C9-S10-H22 177°	0.53

COC/C=C/C=C\C=C\S

conformer	shape	ΔE (kcal/mol)
1	C1-O2-C3-C4 70°; O2-C3-C4-C5 -122°; C4-C5-C6-C7 180°; C6-C7-C8-C9 180°; C8-C9-S10-H22 1°	0.00
2	C1-O2-C3-C4 180°; O2-C3-C4-C5 0°; C4-C5-C6-C7 180°; C6-C7-C8-C9 180°; C8-C9-S10-H22 179°	0.22
3	C1-O2-C3-C4 81°; O2-C3-C4-C5 11°; C4-C5-C6-C7 180°; C6-C7-C8-C9 180°; C8-C9-S10-H22 0°	0.48
4	C1-O2-C3-C4 -178°; O2-C3-C4-C5 -126°; C4-C5-C6-C7 180°; C6-C7-C8-C9 180°; C8-C9-S10-H22 180°	0.62
5	C1-O2-C3-C4 -81°; O2-C3-C4-C5 -10°; C4-C5-C6-C7 -179°; C6-C7-C8-C9 -179°; C8-C9-S10-H22 180°	0.82